Distorted molecules: calculated positions (Å), relaxed positions (Å), forces (eV/Å, ±0.009) and work on the way back, half of force times distance (eV); atoms in the order of the SMILES, hydrogens last

C#CCCCCc1ccccc1

atom x y z x0 y0 z0 Fx Fy Fz work
C1 -2.39 0.10 4.25 -2.36 0.12 4.28 -0.82 0.91 0.51 0.00
C2 -1.56 -0.38 3.54 -1.59 -0.45 3.55 0.72 -1.59 -0.16 0.04
C3 -0.59 -1.15 2.62 -0.64 -1.11 2.66 -6.65 0.89 1.22 0.21
C4 -0.24 -0.18 1.61 -0.12 -0.18 1.56 8.49 0.51 4.27 0.40
C5 -1.05 0.24 0.70 -1.23 0.28 0.62 -11.45 5.90 -6.70 1.42
C6 -0.67 1.29 -0.44 -0.73 1.25 -0.46 -0.09 -3.11 -0.97 0.07
C7 0.46 0.63 -1.40 0.29 0.63 -1.38 -9.68 0.95 2.77 0.85
C8 1.69 1.05 -1.22 1.64 0.95 -1.29 3.56 -3.14 -3.52 0.19
C9 2.60 0.38 -2.02 2.58 0.34 -2.12 3.05 0.39 -2.26 0.07
C10 2.06 -0.62 -3.07 2.17 -0.61 -3.06 5.79 3.36 2.07 0.35
C11 0.81 -0.89 -3.25 0.82 -0.94 -3.15 -3.43 5.78 7.75 0.23
C12 -0.19 -0.21 -2.20 -0.11 -0.32 -2.32 4.50 -4.40 -6.03 0.78
H13 -3.14 0.66 4.81 -3.05 0.62 4.92 0.68 -0.56 -0.41 0.02
H14 -1.31 -2.00 2.17 -1.12 -1.98 2.21 2.32 1.43 0.94 0.25
H15 0.24 -1.38 3.18 0.20 -1.48 3.25 1.86 -1.47 1.23 0.08
H16 0.41 0.73 1.85 0.35 0.69 2.02 -0.85 -1.19 1.31 0.16
H17 0.49 -0.71 1.13 0.65 -0.70 0.99 2.77 -1.69 -2.09 0.36
H18 -1.62 -0.51 0.21 -1.68 -0.59 0.14 -0.06 -1.37 -0.92 0.09
H19 -2.08 0.73 1.17 -2.01 0.77 1.20 2.37 -0.51 -0.44 0.07
H20 -0.17 2.10 -0.02 -0.29 2.13 0.02 0.30 2.12 1.03 0.03
H21 -1.62 1.56 -1.04 -1.58 1.60 -1.04 1.84 -0.31 1.22 0.03
H22 1.74 1.75 -0.52 1.96 1.69 -0.57 1.57 2.97 2.68 0.02
H23 3.82 0.79 -2.06 3.62 0.61 -2.05 -3.75 -1.67 0.14 0.53
H24 2.78 -1.00 -3.79 2.89 -1.08 -3.70 0.31 -0.07 0.34 0.04
H25 0.61 -1.57 -3.86 0.49 -1.67 -3.88 -2.49 -5.20 -5.16 0.46
H26 -1.13 -0.71 -2.40 -1.16 -0.58 -2.40 -0.86 1.07 1.17 0.08

Sum of the work: 6.84 eV. Energy above the relaxed shape: 7.00 eV

C=C/C=C(\Cl)C(=O)Cc1ccccc1

atom x y z x0 y0 z0 Fx Fy Fz work
C1 1.37 -4.55 1.16 1.37 -4.55 1.16 0.01 0.00 -0.02 0.00
C2 0.54 -3.50 1.26 0.54 -3.50 1.26 -0.05 0.05 0.02 0.00
C3 0.22 -2.68 0.12 0.22 -2.68 0.12 0.11 -0.15 0.04 0.00
C4 -0.60 -1.61 0.11 -0.60 -1.61 0.11 -0.03 0.21 -0.66 0.00
Cl5 -1.41 -1.08 1.55 -1.41 -1.08 1.55 0.00 0.02 -0.04 0.00
C6 -0.85 -0.85 -1.16 -0.85 -0.85 -1.16 2.06 -1.97 -4.27 0.00
O7 -0.34 -1.31 -2.30 -0.38 -1.27 -2.20 -2.35 2.14 5.28 0.35
C8 -1.61 0.45 -1.10 -1.61 0.45 -1.10 0.19 -0.27 -0.34 0.00
C9 -0.71 1.56 -0.60 -0.71 1.56 -0.60 0.09 0.02 0.00 0.00
C10 -1.04 2.30 0.54 -1.04 2.30 0.54 -0.06 -0.02 0.01 0.00
C11 -0.21 3.32 0.98 -0.21 3.32 0.98 0.02 -0.01 0.00 0.00
C12 0.97 3.60 0.31 0.97 3.60 0.31 0.00 0.02 -0.01 0.00
C13 1.31 2.86 -0.82 1.31 2.86 -0.82 0.00 0.00 0.00 0.00
C14 0.48 1.85 -1.27 0.48 1.85 -1.27 -0.02 0.01 0.00 0.00
H15 1.61 -5.16 2.02 1.61 -5.16 2.02 0.00 0.00 0.00 0.00
H16 1.83 -4.81 0.22 1.83 -4.81 0.22 0.00 -0.01 0.00 0.00
H17 0.10 -3.25 2.21 0.10 -3.25 2.21 0.01 -0.01 -0.01 0.00
H18 0.66 -2.92 -0.84 0.66 -2.92 -0.84 -0.01 0.02 -0.02 0.00
H19 -1.93 0.66 -2.12 -1.93 0.66 -2.12 -0.01 0.02 0.02 0.00
H20 -2.49 0.36 -0.47 -2.49 0.36 -0.47 0.03 -0.05 0.01 0.00
H21 -1.96 2.07 1.07 -1.96 2.07 1.07 0.02 0.01 -0.01 0.00
H22 -0.48 3.89 1.86 -0.48 3.89 1.86 -0.01 0.01 0.00 0.00
H23 1.62 4.39 0.66 1.62 4.39 0.66 0.00 0.00 0.00 0.00
H24 2.23 3.08 -1.35 2.23 3.08 -1.35 0.00 0.00 0.00 0.00
H25 0.74 1.27 -2.15 0.74 1.27 -2.15 0.00 -0.02 0.00 0.00

Sum of the work: 0.35 eV. Energy above the relaxed shape: 0.43 eV

CC(=O)[C@@H]1C[C@@H]1/C=C\S(C)(=O)=O

atom x y z x0 y0 z0 Fx Fy Fz work
C1 -1.41 3.32 -0.97 -1.41 3.32 -0.97 0.03 -0.01 0.00 0.00
C2 -1.73 1.86 -0.84 -1.73 1.86 -0.84 0.01 0.04 -0.01 0.00
O3 -2.67 1.45 -0.19 -2.67 1.45 -0.19 -0.04 -0.03 0.02 0.00
C4 -0.81 0.92 -1.56 -0.81 0.92 -1.56 -0.03 -0.03 0.09 0.00
C5 -1.26 -0.49 -1.79 -1.26 -0.49 -1.79 -0.05 0.03 0.16 0.00
C6 -0.17 -0.24 -0.79 -0.17 -0.24 -0.79 1.15 -0.08 -1.27 0.00
C7 -0.37 -0.44 0.61 -0.47 -0.42 0.63 -5.74 1.25 0.59 0.31
C8 0.36 -0.78 1.62 0.36 -0.78 1.62 2.17 -0.72 1.31 0.00
S9 2.08 -1.10 1.50 2.08 -1.10 1.50 0.11 -0.09 0.28 0.00
C10 2.17 -2.86 1.60 2.17 -2.86 1.60 0.06 -0.02 -0.03 0.00
O11 2.57 -0.71 0.21 2.57 -0.71 0.21 -0.02 0.01 -0.05 0.00
O12 2.69 -0.57 2.68 2.69 -0.57 2.68 0.08 0.02 0.05 0.00
H13 -1.41 3.61 -2.02 -1.41 3.61 -2.02 0.00 0.00 0.00 0.00
H14 -2.13 3.91 -0.42 -2.13 3.91 -0.42 0.00 0.00 0.01 0.00
H15 -0.40 3.51 -0.58 -0.40 3.51 -0.58 -0.01 0.00 -0.01 0.00
H16 -0.15 1.38 -2.28 -0.15 1.38 -2.28 0.01 0.00 0.01 0.00
H17 -0.98 -0.95 -2.72 -0.98 -0.95 -2.72 0.03 -0.03 -0.01 0.00
H18 -2.24 -0.72 -1.40 -2.24 -0.72 -1.40 0.00 0.01 0.02 0.00
H19 0.84 -0.45 -1.10 0.84 -0.45 -1.10 0.05 0.06 -0.37 0.00
H20 -1.50 -0.23 0.92 -1.50 -0.23 0.92 2.35 -0.43 -0.68 0.00
H21 0.00 -0.87 2.64 0.00 -0.87 2.64 -0.14 0.06 -0.11 0.00
H22 1.73 -3.18 2.54 1.73 -3.18 2.54 0.00 0.00 0.01 0.00
H23 1.65 -3.29 0.75 1.65 -3.29 0.75 0.00 -0.01 0.00 0.00
H24 3.23 -3.11 1.57 3.23 -3.11 1.57 -0.02 -0.01 0.00 0.00

Sum of the work: 0.31 eV. Energy above the relaxed shape: 0.34 eV

CC#C/C(=C\[C@@H]1CO1)C1CC1

atom x y z x0 y0 z0 Fx Fy Fz work
C1 2.15 -1.85 -2.56 2.19 -1.75 -2.64 1.84 1.48 -4.62 0.30
C2 1.49 -1.01 -1.64 1.41 -1.16 -1.55 9.58 -8.15 -13.56 -0.38
C3 0.93 -0.67 -0.79 0.76 -0.67 -0.66 -13.65 8.73 19.16 2.41
C4 -0.04 -0.12 0.40 0.00 -0.13 0.43 1.93 2.02 -1.74 0.00
C5 -0.40 1.28 0.38 -0.39 1.15 0.45 0.64 -6.97 2.67 0.55
C6 -0.13 2.18 -0.66 -0.10 2.12 -0.61 1.10 -2.30 -1.59 0.05
C7 0.08 3.54 -0.36 0.05 3.55 -0.30 -0.37 3.07 2.06 0.08
O8 -1.22 3.02 -0.88 -1.15 3.07 -0.88 0.45 1.81 -0.66 0.06
C9 -0.32 -1.09 1.56 -0.33 -1.10 1.51 -0.89 -0.24 -2.06 0.06
C10 -1.53 -2.09 1.29 -1.52 -2.01 1.34 1.85 6.76 0.51 0.29
C11 -1.49 -1.01 2.43 -1.53 -0.92 2.38 -3.43 3.40 -7.03 0.40
H12 2.24 -1.08 -3.44 2.33 -1.03 -3.44 0.54 -1.49 0.71 -0.01
H13 1.69 -2.69 -3.08 1.68 -2.62 -3.05 -0.85 0.10 0.81 0.02
H14 3.17 -2.19 -2.37 3.17 -2.07 -2.29 -0.19 0.47 0.55 0.05
H15 -0.99 1.50 1.26 -0.96 1.52 1.30 -0.11 0.78 -0.13 0.00
H16 0.37 1.64 -1.50 0.39 1.74 -1.50 -0.45 0.99 0.13 0.05
H17 -0.01 3.87 0.77 -0.03 3.87 0.73 0.27 -0.66 -2.44 0.05
H18 0.68 4.24 -1.00 0.67 4.17 -0.95 -0.93 -0.93 0.48 0.05
H19 0.52 -1.53 2.03 0.54 -1.56 1.97 0.92 -0.34 0.03 0.01
H20 -1.53 -2.96 1.69 -1.42 -3.03 1.67 0.31 -5.73 1.59 0.20
H21 -2.10 -1.79 0.45 -2.12 -1.86 0.46 -0.64 -0.19 -0.62 0.01
H22 -2.29 -0.20 2.10 -2.17 -0.07 2.20 1.87 -1.23 1.08 0.09
H23 -1.55 -1.20 3.39 -1.45 -1.21 3.42 0.21 -1.38 4.69 0.09

Sum of the work: 4.41 eV. Energy above the relaxed shape: 4.42 eV